A distorted molecule, calculated positions (Å) and forces (eV/Å, ±0.009). Atoms in the order of the SMILES, hydrogens last

# C#CCC/C(CF)=N/C

Energy above the relaxed shape: 0.86 eV

atom,x (Å),y (Å),z (Å),Fx (eV/Å),Fy (eV/Å),Fz (eV/Å)
C1,1.47,-2.63,-0.40,-7.87,2.98,-1.29
C2,0.24,-2.17,-0.60,12.73,-4.95,2.07
C3,-0.99,-1.67,-0.80,-4.23,1.63,-0.66
C4,-0.97,-0.18,-1.18,-0.23,0.28,-0.04
C5,-0.25,0.67,-0.17,0.01,0.02,0.03
C6,-0.80,0.70,1.24,-0.01,-0.02,0.00
F7,-2.11,0.25,1.28,0.00,0.00,0.00
N8,0.80,1.29,-0.52,0.01,-0.01,0.00
C9,1.50,2.07,0.49,-0.02,0.01,-0.01
H10,2.45,-3.00,-0.24,0.04,-0.03,0.00
H11,-1.48,-2.23,-1.59,-0.24,0.05,-0.07
H12,-1.59,-1.82,0.10,-0.24,0.08,0.00
H13,-0.47,-0.04,-2.13,0.02,-0.04,-0.01
H14,-2.01,0.16,-1.27,0.02,0.01,0.00
H15,-0.20,0.06,1.89,0.00,0.00,-0.01
H16,-0.79,1.72,1.64,0.01,0.01,0.00
H17,1.73,1.49,1.39,0.01,-0.01,0.00
H18,2.44,2.42,0.07,0.00,0.00,0.00
H19,0.92,2.94,0.79,0.00,0.00,0.00